# Enthalpies of isomers, calculated (isolated molecules, 298.15 K, ±0.3 kcal/mol)

## C6H12O3

isomer: ΔH relative to the lowest isomer listed (kcal/mol)
CO[C@@H]1CCO[C@H](O)C1: 0.1
CO[C@@H]1CCO[C@@H](O)C1: 0.0

## C6H13NO

CNC[C@@H]1CCOC1: 23.3
CC[C@@H]1CO[C@H](N)C1: 7.3
CC(=O)CCCCN: 5.3
CCCN(C=O)CC: 0.0

## C13H15NO2

C=C[C@@H](N/C=C/Oc1ccccc1)C(C)=O: 2.3
C=C[C@@H](N/C=C\Oc1ccccc1)C(C)=O: 0.0